Calculated forces (±0.014 nN), one bond to hydrogen stretched or pressed. Atoms in the order of the SMILES, hydrogens last

molecule                              bond    relaxed length (pm)  length (pm)  force on H, away from its neighbour (nN)  energy above the relaxed shape (zJ)
C[Si](C)(C)[C@@H]1CC[C@H](C(=O)O)CC1  C6–H25  109.7                96.5         9.859                                     57
C[S@](=O)c1ccc(CO)[nH]1               C8–H17  109.2                120.2        -4.124                                    25